Calculated bond lengths and angles (isolated molecules, atoms numbered as in the SMILES, hydrogens last)

**COc1cccc2ccnc(S(C)(=O)=O)c12**

bond: length (Å)
C1-O2: 1.414
O2-C3: 1.336
C3:C4: 1.378
C4:C5: 1.408
C5:C6: 1.368
C6:C7: 1.414
C7:C8: 1.414
C8:C9: 1.363
C9:N10: 1.356
N10:C11: 1.309
C11-S12: 1.818
S12-C13: 1.767
S12=O14: 1.433
S12=O15: 1.433
C11:C16: 1.430
C16:C3: 1.430
C16:C7: 1.420

angle: value (degrees)
C1-O2-C3: 118.9
O2-C3-C4: 124.3
O2-C3-C16: 115.3
C4-C3-C16: 120.4
C3-C4-C5: 120.3
C4-C5-C6: 121.0
C5-C6-C7: 119.7
C6-C7-C8: 121.0
C6-C7-C16: 120.5
C8-C7-C16: 118.5
C7-C8-C9: 119.6
C8-C9-N10: 122.7
C9-N10-C11: 119.1
N10-C11-S12: 111.0

**O=C(/C=C\[C@@H](O)c1ccc(Cl)cc1)B(O)O**

bond: length (Å)
O1=C2: 1.235
C2-C3: 1.470
C3=C4: 1.344
C4-C5: 1.515
C5-O6: 1.413
C5-C7: 1.508
C7:C8: 1.390
C8:C9: 1.392
C9:C10: 1.386
C10-Cl11: 1.733
C10:C12: 1.389
C12:C13: 1.388
C2-B14: 1.607
B14-O15: 1.352
B14-O16: 1.349
C13:C7: 1.395

angle: value (degrees)
O1-C2-C3: 122.5
O1-C2-B14: 116.4
C3-C2-B14: 121.1
C2-C3-C4: 124.5
C3-C4-C5: 125.0
C4-C5-O6: 110.7
C4-C5-C7: 111.0
O6-C5-C7: 109.4
C5-C7-C8: 121.7
C5-C7-C13: 119.2
C8-C7-C13: 119.2
C7-C8-C9: 120.5
C8-C9-C10: 119.4
C9-C10-Cl11: 119.6

**C=CCCOC(=N)Cc1ccncc1**

bond: length (Å)
C1=C2: 1.332
C2-C3: 1.497
C3-C4: 1.515
C4-O5: 1.434
O5-C6: 1.345
C6=N7: 1.267
C6-C8: 1.513
C8-C9: 1.499
C9:C10: 1.391
C10:C11: 1.390
C11:N12: 1.335
N12:C13: 1.335
C13:C14: 1.389
C14:C9: 1.392

angle: value (degrees)
C1-C2-C3: 124.1
C2-C3-C4: 112.8
C3-C4-O5: 107.3
C4-O5-C6: 115.6
O5-C6-N7: 121.6
O5-C6-C8: 109.4
N7-C6-C8: 129.0
C6-C8-C9: 113.3
C8-C9-C10: 121.5
C8-C9-C14: 121.3
C10-C9-C14: 117.2
C9-C10-C11: 119.2
C10-C11-N12: 123.8
C11-N12-C13: 116.7

**Oc1cccc(C#Cc2nnnc3ccccc23)c1**

bond: length (Å)
O1-C2: 1.360
C2:C3: 1.393
C3:C4: 1.387
C4:C5: 1.389
C5:C6: 1.397
C6-C7: 1.426
C7#C8: 1.211
C8-C9: 1.425
C9:N10: 1.321
N10:N11: 1.362
N11:N12: 1.287
N12:C13: 1.370
C13:C14: 1.411
C14:C15: 1.371
C15:C16: 1.414
C16:C17: 1.372
C17:C18: 1.410
C6:C19: 1.400
C19:C2: 1.388
C18:C9: 1.420
C18:C13: 1.400

angle: value (degrees)
O1-C2-C3: 117.1
O1-C2-C19: 122.4
C3-C2-C19: 120.4
C2-C3-C4: 119.6
C3-C4-C5: 120.8
C4-C5-C6: 119.4
C5-C6-C7: 120.5
C5-C6-C19: 120.1
C7-C6-C19: 119.4
C6-C7-C8: 178.5
C7-C8-C9: 178.0
C8-C9-N10: 117.3
C8-C9-C18: 120.7
N10-C9-C18: 122.0